Calculated reaction energies (isolated molecules, 298.15 K, machine-learned potential, ±3 kJ/mol)

reaction                                                                   type                               heat of reaction (kJ/mol)  Gibbs energy of reaction (kJ/mol)  log10 K
O=C(CO)c1cccc(C(F)(F)F)c1 → O=CC(=O)c1cccc(C(F)(F)F)c1 + hydrogen, [H][H]  loss of hydrogen from the alcohol  105.9                      68.0                               -11.9